Calculated positions (Å), displacements from the relaxed shape (Å), forces (eV/Å, ±0.009) and work on the way back, half of force times distance (eV), a distorted molecule. Atoms in the order of the SMILES, hydrogens last

C#CCC[C@H](CO)CC#N

Positions:
C1 1.53 -1.37 2.59
C2 0.48 -1.32 2.09
C3 -0.86 -1.17 1.42
C4 -1.05 0.12 0.64
C5 -0.44 0.08 -0.79
C6 1.07 -0.23 -0.78
O7 1.79 0.68 0.02
C8 -0.70 1.48 -1.44
C9 -0.42 1.47 -2.82
N10 -0.17 1.45 -4.00
H11 2.50 -1.49 3.08
H12 -1.59 -1.25 2.21
H13 -1.01 -2.09 0.82
H14 -2.16 0.33 0.58
H15 -0.67 0.91 1.21
H16 -0.93 -0.67 -1.36
H17 1.42 -0.10 -1.82
H18 1.22 -1.22 -0.47
H19 1.82 0.35 0.87
H20 -1.73 1.77 -1.24
H21 -0.08 2.25 -0.90

Displacements:
C1 -0.02 0.00 0.00
C2 0.01 -0.01 0.03
C3 -0.01 0.02 -0.02
C4 0.00 0.01 -0.01
C5 0.01 -0.02 -0.04
C6 0.02 -0.02 0.00
O7 0.00 -0.02 0.01
C8 0.01 0.01 -0.04
C9 -0.01 0.00 0.01
N10 0.00 0.02 -0.04
H11 0.00 -0.04 0.02
H12 0.01 0.00 -0.02
H13 0.01 -0.04 0.03
H14 -0.04 0.04 0.02
H15 -0.03 -0.03 -0.01
H16 0.02 -0.01 -0.01
H17 0.01 0.02 -0.02
H18 0.00 0.02 -0.01
H19 0.02 0.00 -0.04
H20 0.02 0.00 0.03
H21 0.00 0.03 0.01

Forces:
C1 6.40 -0.56 3.15
C2 -6.34 0.74 -3.29
C3 1.04 -1.23 0.97
C4 -1.35 -0.87 -1.41
C5 0.51 1.47 1.35
C6 -0.76 1.61 -1.49
O7 0.06 1.05 -2.12
C8 0.21 0.14 2.91
C9 1.45 0.21 -7.02
N10 -1.12 0.01 5.20
H11 -1.09 0.18 -0.54
H12 -0.11 0.15 0.05
H13 -0.01 0.50 -0.09
H14 1.02 -0.34 -0.13
H15 0.73 1.14 0.60
H16 -0.50 -0.74 -0.56
H17 -0.07 -0.24 0.71
H18 0.33 -1.46 0.40
H19 0.06 -0.89 2.29
H20 -0.10 -0.05 -0.30
H21 -0.37 -0.82 -0.70

Work:
C1 0.06
C2 0.08
C3 0.03
C4 0.00
C5 0.04
C6 0.02
O7 0.02
C8 0.06
C9 0.04
N10 0.10
H11 0.01
H12 0.00
H13 0.01
H14 0.03
H15 0.03
H16 0.00
H17 0.01
H18 0.02
H19 0.05
H20 0.01
H21 0.02

Sum of the work: 0.63 eV. Energy above the relaxed shape: 0.68 eV